Isomers, computed (isolated molecules, 298.15 K)

C8H8BrNO4S (±0.03 eV):

| isomer | enthalpy above the lowest of these (eV) |
| --- | --- |
| O=C(O)c1cccc(S(=O)(=O)NCBr)c1 | 0.000 |
| O=C(O)CNS(=O)(=O)c1cccc(Br)c1 | 0.155 |

C15H18O (±0.03 eV):

| isomer | enthalpy above the lowest of these (eV) |
| --- | --- |
| CC(=O)C/C(=C\c1ccc(C)cc1)C1CC1 | 0.000 |
| CC(=O)C/C=C(\c1ccc(C)cc1)C1CC1 | 0.054 |
| CC(=O)C/C(=C\Cc1ccccc1)C1CC1 | 0.152 |
| CC(=O)C/C=C(\Cc1ccccc1)C1CC1 | 0.176 |
| C=C(C)/C(=C/c1ccc(OC)cc1)C1CC1 | 1.071 |

C8H14BrClO3 (±0.01 eV):

| isomer | enthalpy above the lowest of these (eV) |
| --- | --- |
| CO[C@H](CO)[C@@H]1O[C@H](Cl)[C@H](C)[C@H]1Br | 0.000 |
| CO[C@H](CO)[C@H]1O[C@H](Cl)[C@@H](C)[C@@H]1Br | 0.016 |
| CO[C@H](CO)[C@H]1O[C@@H](Cl)[C@H](C)[C@@H]1Br | 0.054 |
| CO[C@H](CO)[C@H]1O[C@@H](Cl)[C@H](C)[C@H]1Br | 0.120 |